## Enthalpies of isomers (computed, isolated molecules, 298.15 K)

### C12H14O2 (±0.2 kcal/mol)

isomer: ΔH relative to the lowest isomer listed (kcal/mol)
- CC(C)/C=C/c1cccc(C(=O)O)c1: 0.0
- CC(C)/C=C\c1cccc(C(=O)O)c1: 1.8

### C2H5NOS (±0.15 kcal/mol)

- O/N=C/CS: 0.0
- O/N=C\CS: 0.5

### C12H12F2O3 (±0.3 kcal/mol)

- COc1ccc(C(=O)/C=C\[C@H](O)C(F)F)cc1: 0.0
- COc1ccc(C(=O)/C=C/[C@H](O)C(F)F)cc1: 0.3

### C14H21N3O (±0.3 kcal/mol)

- O[C@H]([C@@H]1Cc2nc[nH]c2CN1)[C@]12CCCC[C@H]1C2: 0.0
- O[C@H]([C@H]1Cc2nc[nH]c2CN1)[C@]12CCCC[C@H]1C2: 2.4
- O[C@H]([C@H]1Cc2nc[nH]c2CN1)[C@]12CCCC[C@@H]1C2: 36.8

### C9H14O5 (±0.2 kcal/mol)

- COC(=O)[C@]1(C(C)=O)CO[C@H](OC)C1: 0.0
- COC(=O)[C@]1(C(C)=O)CO[C@@H](OC)C1: 0.6

### C16H20ClN3O2S (±0.3 kcal/mol)

- CO[C@]1(C(C)(C)C/C(Cl)=N\c2cccnn2)CC[C@@H](C#CO)S1: 0.0
- CO[C@]1(C(C)(C)C/C(Cl)=N/c2cccnn2)CC[C@@H](C#CO)S1: 2.3
- CO[C@]1(C(C)(C)C/C(Cl)=N/c2cccnn2)CC[C@H](C#CO)S1: 5.4
- CO[C@]1(C(C)(C)C/C(Cl)=N\c2cccnn2)CC[C@H](C#CO)S1: 7.6

### C10H17N5O2S (±0.3 kcal/mol)

- O=C[C@H](S[C@H]1CNC[C@H](CCO)C1)c1nnn[nH]1: 0.0
- O=C[C@H](S[C@H]1CNC[C@@H](CCO)C1)c1nnn[nH]1: 0.5
- O=C[C@H](S[C@@H]1CNC[C@@H](CCO)C1)c1nnn[nH]1: 1.1
- O=C[C@H](S[C@@H]1CNC[C@H](CCO)C1)c1nnn[nH]1: 1.3

### C3H4FNO2 (±0.17 kcal/mol)

- O=CC/C(F)=N/O: 0.0
- O=CC/C(F)=N\O: 0.8